**Electron affinities of radicals (computed, gas phase, 298.15 K, ±0.5 kcal/mol)**

| radical | anion | electron affinity (kcal/mol) |
| --- | --- | --- |
| SC12CCCCCC1C[N]CN2 | SC12CCCCCC1C[N-]CN2 | 27.1 |
| [S]C12CCCCCC1CNCN2 | [S-]C12CCCCCC1CNCN2 | 55.5 |
| SC([N]c1ccnnc1)C1CCCC1 | SC([N-]c1ccnnc1)C1CCCC1 | 67.8 |
| [S]C(Nc1ccnnc1)C1CCCC1 | [S-]C(Nc1ccnnc1)C1CCCC1 | 68.6 |
| [S]C1(Cl)COc2conc2C1 | [S-]C1(Cl)COc2conc2C1 | 75.2 |
| [O]c1noc(Cl)n1 | [O-]c1noc(Cl)n1 | 79.2 |